# Conformers (calculated, isolated molecules, atoms numbered as in the SMILES, hydrogens last, machine-learned potential, ±0.1 kcal/mol)

## C=C[C@H](COC)O/C=C\CCl

conformer	shape	ΔE (kcal/mol)
1	C1-C2-C3-C4 115°; C2-C3-C4-O5 61°; C3-C4-O5-C6 -178°; C2-C3-O7-C8 -77°; C3-O7-C8-C9 165°	0.00
2	C1-C2-C3-C4 -117°; C2-C3-C4-O5 172°; C3-C4-O5-C6 178°; C2-C3-O7-C8 -71°; C3-O7-C8-C9 -173°	0.90
3	C1-C2-C3-C4 126°; C2-C3-C4-O5 64°; C3-C4-O5-C6 -180°; C2-C3-O7-C8 -157°; C3-O7-C8-C9 -167°	0.98
4	C1-C2-C3-C4 -112°; C2-C3-C4-O5 -56°; C3-C4-O5-C6 -177°; C2-C3-O7-C8 -165°; C3-O7-C8-C9 -129°	1.08
5	C1-C2-C3-C4 -109°; C2-C3-C4-O5 70°; C3-C4-O5-C6 -177°; C2-C3-O7-C8 -160°; C3-O7-C8-C9 -157°	1.58

## C=C[C@H](COC)O/C=C/CN

conformer	shape	ΔE (kcal/mol)
1	C1-C2-C3-C4 -106°; C2-C3-C4-O5 67°; C3-C4-O5-C6 -179°; C2-C3-O7-C8 -77°; C3-O7-C8-C9 0°	0.00
2	C1-C2-C3-C4 125°; C2-C3-C4-O5 64°; C3-C4-O5-C6 -179°; C2-C3-O7-C8 -158°; C3-O7-C8-C9 -158°	0.61
3	C1-C2-C3-C4 -102°; C2-C3-C4-O5 -179°; C3-C4-O5-C6 -69°; C2-C3-O7-C8 -77°; C3-O7-C8-C9 3°	0.64
4	C1-C2-C3-C4 -112°; C2-C3-C4-O5 -51°; C3-C4-O5-C6 -178°; C2-C3-O7-C8 -159°; C3-O7-C8-C9 1°	0.77
5	C1-C2-C3-C4 -113°; C2-C3-C4-O5 69°; C3-C4-O5-C6 80°; C2-C3-O7-C8 -156°; C3-O7-C8-C9 -2°	1.47